A relaxed molecule: computed positions (Å); atoms in the order of the SMILES, hydrogens last

# N#CCC(=O)[C@H](O)C(=O)O

atom x y z
N1 -0.448 1.167 3.774
C2 -0.025 0.728 2.793
C3 0.524 0.163 1.566
C4 -0.198 0.656 0.335
O5 -1.107 1.449 0.358
C6 0.276 0.138 -1.024
O7 -0.438 0.777 -2.043
C8 0.105 -1.386 -1.113
O9 0.664 -2.135 -0.362
O10 -0.699 -1.781 -2.089
H11 1.580 0.422 1.479
H12 0.483 -0.927 1.584
H13 1.347 0.336 -1.117
H14 -1.063 1.371 -1.597
H15 -1.002 -0.979 -2.546

Angles: N1–C2–C3 179°, C2–C3–C4 112°, C3–C4–O5 124°, C3–C4–C6 118°, O5–C4–C6 118°, C4–C6–O7 110°, C4–C6–C8 111°, O7–C6–C8 111°, C6–C8–O9 122°, C6–C8–O10 114°, O9–C8–O10 124°